Calculated electron affinities of radicals (isolated molecules, 298.15 K, from a machine-learned potential, ±0.5 kcal/mol)

| radical | anion | electron affinity (kcal/mol) |
| --- | --- | --- |
| [NH]S(=O)(=O)c1ccc(OC(F)(F)F)cn1 | [NH-]S(=O)(=O)c1ccc(OC(F)(F)F)cn1 | 84.2 |
| CB[CH]C#N | CB[CH-]C#N | 66.1 |
| COC(=O)[CH]P(=O)(OC)OC | COC(=O)[CH-]P(=O)(OC)OC | 68.3 |
| CCC1CCC[C](S(C)(=O)=O)O1 | CCC1CCC[C-](S(C)(=O)=O)O1 | 35.8 |
| [CH2]S(=O)(=O)C1CCCC(CC)O1 | [CH2-]S(=O)(=O)C1CCCC(CC)O1 | 52.7 |